Calculated conformers (gas phase, atoms numbered as in the SMILES, hydrogens last, machine-learned potential, ±0.4 kJ/mol):

**CCCN(C)[C@@]1(CO)CN1**

conformer	shape	ΔE (kJ/mol)
1	C1-C2-C3-N4 -170°; C2-C3-N4-C5 -62°; C3-N4-C6-C7 -148°; N4-C6-C7-O8 53°; C6-C7-O8-H23 -39°; hydrogen bond O8-H···N4 2.22 Å	0.00
2	C1-C2-C3-N4 -60°; C2-C3-N4-C5 -74°; C3-N4-C6-C7 -84°; N4-C6-C7-O8 -59°; C6-C7-O8-H23 43°	0.21
3	C1-C2-C3-N4 -179°; C2-C3-N4-C5 -76°; C3-N4-C6-C7 -84°; N4-C6-C7-O8 -58°; C6-C7-O8-H23 42°; hydrogen bond O8-H···N4 2.29 Å	1.08
4	C1-C2-C3-N4 65°; C2-C3-N4-C5 -168°; C3-N4-C6-C7 -107°; N4-C6-C7-O8 -52°; C6-C7-O8-H23 45°; hydrogen bond O8-H···N4 2.25 Å	4.31
5	C1-C2-C3-N4 -177°; C2-C3-N4-C5 70°; C3-N4-C6-C7 -65°; N4-C6-C7-O8 -52°; C6-C7-O8-H23 30°; hydrogen bond O8-H···N4 2.19 Å	4.48

**CCCN(C)[C@@]1([N+](=O)[O-])Cc2nncnc2N1**

conformer	shape	ΔE (kJ/mol)
1	C1-C2-C3-N4 63°; C2-C3-N4-C5 78°; C3-N4-C6-N7 -65°; N4-C6-N7-O8 82°	0.00
2	C1-C2-C3-N4 57°; C2-C3-N4-C5 71°; C3-N4-C6-N7 -65°; N4-C6-N7-O8 84°	0.28
3	C1-C2-C3-N4 180°; C2-C3-N4-C5 78°; C3-N4-C6-N7 -65°; N4-C6-N7-O8 82°	1.49
4	C1-C2-C3-N4 175°; C2-C3-N4-C5 73°; C3-N4-C6-N7 -65°; N4-C6-N7-O8 -89°	1.64
5	C1-C2-C3-N4 62°; C2-C3-N4-C5 -119°; C3-N4-C6-N7 72°; N4-C6-N7-O8 -93°	6.45

**CCCN(C)[C@@H]1CCS[C@@H]1NOC[C@@H](C)c1cc[nH]n1**

conformer	shape	ΔE (kJ/mol)
1	C1-C2-C3-N4 54°; C2-C3-N4-C5 63°; C3-N4-C6-C7 -180°; S9-C10-N11-O12 -56°; C10-N11-O12-C13 -137°	0.00
2	C1-C2-C3-N4 -169°; C2-C3-N4-C5 -61°; C3-N4-C6-C7 -50°; S9-C10-N11-O12 84°; C10-N11-O12-C13 -145°; hydrogen bond N11-H···N4 2.25 Å	5.26
3	C1-C2-C3-N4 65°; C2-C3-N4-C5 84°; C3-N4-C6-C7 57°; S9-C10-N11-O12 -54°; C10-N11-O12-C13 -165°; hydrogen bond N11-H···N20 2.22 Å	14.44
4	C1-C2-C3-N4 -61°; C2-C3-N4-C5 111°; C3-N4-C6-C7 51°; S9-C10-N11-O12 -62°; C10-N11-O12-C13 126°	17.44
5	C1-C2-C3-N4 171°; C2-C3-N4-C5 -168°; C3-N4-C6-C7 -177°; S9-C10-N11-O12 -68°; C10-N11-O12-C13 125°	17.90

**CCCN(C)[C@@H]1CCS[C@H]1NOC[C@H](C)c1cc[nH]n1**

conformer	shape	ΔE (kJ/mol)
1	C1-C2-C3-N4 -63°; C2-C3-N4-C5 165°; C3-N4-C6-C7 -149°; S9-C10-N11-O12 -158°; C10-N11-O12-C13 -148°	0.00
2	C1-C2-C3-N4 -174°; C2-C3-N4-C5 168°; C3-N4-C6-C7 -153°; S9-C10-N11-O12 -163°; C10-N11-O12-C13 -135°	6.13
3	C1-C2-C3-N4 -54°; C2-C3-N4-C5 -62°; C3-N4-C6-C7 61°; S9-C10-N11-O12 -151°; C10-N11-O12-C13 106°	8.22
4	C1-C2-C3-N4 172°; C2-C3-N4-C5 -169°; C3-N4-C6-C7 -166°; S9-C10-N11-O12 -63°; C10-N11-O12-C13 -109°	9.09
5	C1-C2-C3-N4 -179°; C2-C3-N4-C5 -70°; C3-N4-C6-C7 160°; S9-C10-N11-O12 -68°; C10-N11-O12-C13 128°	11.38

**CCCN(C)c1c(Br)cnc(OCN)c1F**

conformer	shape	ΔE (kJ/mol)
1	C1-C2-C3-N4 -57°; C2-C3-N4-C5 170°; C3-N4-C6-C7 144°; N10-C11-O12-C13 0°; C11-O12-C13-N14 73°	0.00
2	C1-C2-C3-N4 59°; C2-C3-N4-C5 73°; C3-N4-C6-C7 146°; N10-C11-O12-C13 1°; C11-O12-C13-N14 -73°	1.12
3	C1-C2-C3-N4 178°; C2-C3-N4-C5 70°; C3-N4-C6-C7 -72°; N10-C11-O12-C13 2°; C11-O12-C13-N14 -73°	1.13
4	C1-C2-C3-N4 179°; C2-C3-N4-C5 71°; C3-N4-C6-C7 -73°; N10-C11-O12-C13 -1°; C11-O12-C13-N14 73°	1.52
5	C1-C2-C3-N4 176°; C2-C3-N4-C5 73°; C3-N4-C6-C7 146°; N10-C11-O12-C13 1°; C11-O12-C13-N14 -73°	3.39

**CCCN(C)c1ccc2cnncc2c1B(O)O**

conformer	shape	ΔE (kJ/mol)
1	C1-C2-C3-N4 178°; C2-C3-N4-C5 68°; C3-N4-C6-C7 102°; C14-C15-B16-O17 -18°; C15-B16-O17-H33 178°	0.00
2	C1-C2-C3-N4 96°; C2-C3-N4-C5 -62°; C3-N4-C6-C7 77°; C14-C15-B16-O17 173°; C15-B16-O17-H33 2°	7.82
3	C1-C2-C3-N4 -55°; C2-C3-N4-C5 -70°; C3-N4-C6-C7 55°; C14-C15-B16-O17 96°; C15-B16-O17-H33 179°	31.31
4	C1-C2-C3-N4 -175°; C2-C3-N4-C5 -70°; C3-N4-C6-C7 92°; C14-C15-B16-O17 76°; C15-B16-O17-H33 180°	31.43
5	C1-C2-C3-N4 -71°; C2-C3-N4-C5 -161°; C3-N4-C6-C7 51°; C14-C15-B16-O17 94°; C15-B16-O17-H33 180°	35.82